Electron affinities of radicals (calculated, isolated molecules, 298.15 K, machine-learned potential, ±0.02 eV)

| radical | anion | electron affinity (eV) |
| --- | --- | --- |
| [O]CC1C2C(Cl)C12 | [O-]CC1C2C(Cl)C12 | 2.299 |
| Cc1ccc([C]2C(=O)NC(=O)C2O)cc1 | Cc1ccc([C-]2C(=O)NC(=O)C2O)cc1 | 2.453 |
| Cc1ccc(C2C(=O)[N]C(=O)C2O)cc1 | Cc1ccc(C2C(=O)[N-]C(=O)C2O)cc1 | 4.206 |
| Cc1ccc(C2[C](O)C(=O)NC2=O)cc1 | Cc1ccc(C2C(=O)NC(=O)[C-]2O)cc1 | 1.809 |
| Cc1ccc(C2C(=O)NC(=O)C2[O])cc1 | Cc1ccc(C2C(=O)NC(=O)C2[O-])cc1 | 3.007 |
| [CH2]C(=O)Oc1coc(CO)n1 | [CH2-]C(=O)Oc1coc(CO)n1 | 2.381 |
| CC(=O)Oc1coc(C[O])n1 | CC(=O)Oc1coc(C[O-])n1 | 2.437 |
| CC=C=C[CH]C(C)=O | CC=C=C[CH-]C(C)=O | 1.808 |
| [CH2]C(=O)CC=C=CC | [CH2-]C(=O)CC=C=CC | 2.006 |
| N#CCC(Cl)CCC[O] | N#CCC(Cl)CCC[O-] | 2.724 |
| [O]C(=O)C1CC(=O)N(C(F)(F)F)C1 | O=C([O-])C1CC(=O)N(C(F)(F)F)C1 | 4.147 |
| O=C(O)[C]1CC(=O)N(C(F)(F)F)C1 | O=C(O)[C-]1CC(=O)N(C(F)(F)F)C1 | 2.374 |
| O=C(O)C1[CH]C(=O)N(C(F)(F)F)C1 | O=C(O)C1[CH-]C(=O)N(C(F)(F)F)C1 | 2.457 |
| CN(C)c1csc(C[NH])n1 | CN(C)c1csc(C[NH-])n1 | 1.351 |
| [CH2]C(=O)Oc1cc(Cl)n[nH]1 | [CH2-]C(=O)Oc1cc(Cl)n[nH]1 | 2.799 |
| CC(=O)OC1=CC(Cl)=N[N]1 | CC(=O)Oc1cc(Cl)n[n-]1 | 3.427 |
| N#C[C](O)C(=O)OCCl | N#C[C-](O)C(=O)OCCl | 2.654 |
| N#CC([O])C(=O)OCCl | N#CC([O-])C(=O)OCCl | 3.623 |